Bonds broken and formed (computed, isolated molecules, 298.15 K, bond dissociation enthalpies in kJ/mol, ±2 kJ/mol)

NC(=O)CC(=O)OCC(=O)O + OO (hydrogen peroxide) -> NC(=O)CC(=O)OCO + O=C(O)O: ΔH -298.6 kJ/mol
  broken: C-C in NC(=O)CC(=O)OCC(=O)O 377.6, O-O in OO (hydrogen peroxide) 209.5
  formed: C-O in NC(=O)CC(=O)OCO 420.5, C-O in O=C(O)O 465.2

NC(=O)CC(=O)OCC=O + OO (hydrogen peroxide) -> NC(=O)O + O=CCOC(=O)CO: ΔH -272.5 kJ/mol
  broken: C-C in NC(=O)CC(=O)OCC=O 354.4, O-O in OO (hydrogen peroxide) 209.5
  formed: C-O in NC(=O)O 457.1, C-O in O=CCOC(=O)CO 379.3

NC(=O)CC(=O)OCCCl + N (ammonia) -> NC(=O)CC(=O)OCC(N)Cl + [H][H] (hydrogen): ΔH 51.5 kJ/mol
  broken: C-H in NC(=O)CC(=O)OCCCl 407.3, N-H in N (ammonia) 448.6
  formed: C-N in NC(=O)CC(=O)OCC(N)Cl 369.0, H-H in [H][H] (hydrogen) 435.4